Isomers of C13H11NO2, calculated (isolated molecules, 298.15 K, machine-learned potential, ±0.011 eV)

isomer                           enthalpy above the lowest of these (eV)
N#Cc1ccc(/C=C(\C(=O)O)C2CC2)cc1  0.138
N#Cc1ccc(/C=C(/C(=O)O)C2CC2)cc1  0.000